# Enthalpies of isomers of C9H12O3 (calculated, isolated molecules, 298.15 K, ±0.2 kcal/mol)

isomer	ΔH relative to the lowest isomer listed (kcal/mol)
COC(=O)[C@H]1CCC=C[C@@H]1C=O	0.0
COC(=O)[C@H]1CCC=C[C@H]1C=O	1.0